# Computed bonds broken and formed (isolated molecules, 298.15 K, bond dissociation enthalpies in kJ/mol, from a machine-learned potential, ±2 kJ/mol)

Cc1ccc(CC(=O)C=C(O)Cl)cc1 + Cl -> Cc1ccc(CC(=O)Cl)cc1 + C=C(O)Cl: ΔH 62 kJ/mol
  broken: C-C in Cc1ccc(CC(=O)C=C(O)Cl)cc1 464, Cl-H in Cl 431
  formed: C-Cl in Cc1ccc(CC(=O)Cl)cc1 353, C-H in C=C(O)Cl 480

N#CCC(O)=CC(=O)CF + Br -> FCBr + N#CCC(O)=CC=O: ΔH 47 kJ/mol
  broken: C-C in N#CCC(O)=CC(=O)CF 369, Br-H in Br 365
  formed: C-Br in FCBr 292, C-H in N#CCC(O)=CC=O 395